Proton affinities (computed, isolated molecules, 298.15 K, ±0.6 kcal/mol)

**Nc1c[nH]c2cc(C=O)ccc12**

ion formed	atom	proton affinity (kcal/mol)
Nc1c[nH]c2cc(C=[OH+])ccc12	O	216.0
[NH3+]c1c[nH]c2cc(C=O)ccc12	N	211.3

**Nc1c[nH]c2cc(Cc3ccccc3)ccc12**

ion formed	atom	proton affinity (kcal/mol)
[NH3+]c1c[nH]c2cc(Cc3ccccc3)ccc12	N	218.8

**Nc1c[nH]c2cc(S)ccc12**

ion formed	atom	proton affinity (kcal/mol)
[NH3+]c1c[nH]c2cc(S)ccc12	N	215.4
Nc1c[nH]c2cc([SH2+])ccc12	S	198.3

**Nc1c[nH]c2cc([N+](=O)[O-])ccc12**

ion formed	atom	proton affinity (kcal/mol)
[NH3+]c1c[nH]c2cc([N+](=O)[O-])ccc12	N	207.6

**Nc1ccc2c(-c3ccccc3)c[nH]c2c1**

ion formed	atom	proton affinity (kcal/mol)
[NH3+]c1ccc2c(-c3ccccc3)c[nH]c2c1	N	217.1

**Nc1ccc2c(C(=O)O)c[nH]c2c1**

ion formed	atom	proton affinity (kcal/mol)
[NH3+]c1ccc2c(C(=O)O)c[nH]c2c1	N	213.6
Nc1ccc2c(C(O)=[OH+])c[nH]c2c1	O	212.1

**Nc1ccc2c(C(F)(F)F)c[nH]c2c1**

ion formed	atom	proton affinity (kcal/mol)
[NH3+]c1ccc2c(C(F)(F)F)c[nH]c2c1	N	210.9

**Nc1ccc2c(C3CC3)c[nH]c2c1**

ion formed	atom	proton affinity (kcal/mol)
[NH3+]c1ccc2c(C3CC3)c[nH]c2c1	N	218.1